Binding of pairs of molecules, computed (gas phase, best geometry found, against the relaxed molecules far apart, machine-learned potential, ±0.1 kcal/mol)

pair,energy gained on contact (kcal/mol),closest contact
Br (hydrogen bromide) with S=C=S (carbon disulfide),1.9,H···S 2.73 Å
FC/C=C/S with CC(C)=O (acetone),4.9,H···O 2.46 Å
N=CCS with Nc1ccccc1 (aniline),7.0,N···H 2.42 Å
[Br-] (bromide) with C=CC=O (acrolein),12.6,Br···H 2.59 Å